Computed deprotonation enthalpies (isolated molecules, 298.15 K, ±0.02 eV)

C#Cc1cscc1NC(C)=O

| ion formed | atom | deprotonation enthalpy (eV) |
| --- | --- | --- |
| C#Cc1cscc1[N-]C(C)=O | N | 15.045 |
| [C-]#Cc1cscc1NC(C)=O | C | 15.558 |
| C#Cc1cscc1NC([CH2-])=O | C | 15.915 |

C#CCNS(=O)(=O)c1cccc(NC(C)=O)c1

| ion formed | atom | deprotonation enthalpy (eV) |
| --- | --- | --- |
| C#CC[N-]S(=O)(=O)c1cccc(NC(C)=O)c1 | N | 14.605 |
| C#CCNS(=O)(=O)c1cccc([N-]C(C)=O)c1 | N | 14.606 |
| [C-]#CCNS(=O)(=O)c1cccc(NC(C)=O)c1 | C | 15.122 |
| C#CCNS(=O)(=O)c1cccc(NC([CH2-])=O)c1 | C | 15.446 |

CC(C)(C)CNS(=O)(=O)CCl

| ion formed | atom | deprotonation enthalpy (eV) |
| --- | --- | --- |
| CC(C)(C)C[N-]S(=O)(=O)CCl | N | 14.676 |
| CC(C)(C)CNS(=O)(=O)[CH-]Cl | C | 15.511 |